Distorted molecules, calculated positions (Å), relaxed positions (Å), forces (eV/Å, ±0.009) and work on the way back, half of force times distance (eV). Atoms in the order of the SMILES, hydrogens last

CN(CC(C)(C)C)C(=O)CC1CC1

C1: at (0.568, -1.960, -0.794); relaxed (0.566, -1.980, -0.806); force (0.489, -2.654, -0.590); work (0.030)
N2: at (0.196, -0.623, -0.945); relaxed (0.188, -0.585, -0.962); force (-1.017, 2.767, -0.799); work (0.063)
C3: at (1.241, 0.347, -1.400); relaxed (1.223, 0.358, -1.365); force (-2.188, 1.081, 1.891); work (0.059)
C4: at (1.867, 1.142, -0.203); relaxed (1.877, 1.129, -0.209); force (1.320, -1.534, -0.464); work (0.018)
C5: at (2.546, 0.146, 0.811); relaxed (2.557, 0.176, 0.769); force (0.086, 1.051, -2.998); work (0.079)
C6: at (2.926, 2.072, -0.824); relaxed (2.922, 2.056, -0.823); force (-0.729, 0.367, -0.120); work (-0.002)
C7: at (0.850, 1.915, 0.562); relaxed (0.834, 1.955, 0.538); force (-0.701, 2.450, -1.519); work (0.073)
C8: at (-1.145, -0.199, -1.077); relaxed (-1.116, -0.189, -1.052); force (2.069, -0.676, 0.423); work (0.032)
O9: at (-1.405, 0.939, -1.381); relaxed (-1.427, 0.947, -1.383); force (-0.374, 0.832, -0.396); work (0.008)
C10: at (-2.200, -1.166, -0.670); relaxed (-2.181, -1.184, -0.636); force (0.317, -0.691, 0.214); work (0.013)
C11: at (-2.313, -1.198, 0.816); relaxed (-2.314, -1.214, 0.870); force (0.187, -0.435, 2.784); work (0.079)
C12: at (-3.681, -1.377, 1.462); relaxed (-3.673, -1.376, 1.485); force (0.855, 0.532, 0.348); work (0.008)
C13: at (-2.962, -0.028, 1.575); relaxed (-2.968, -0.046, 1.547); force (-1.777, -1.663, -4.817); work (0.088)
H14: at (-0.015, -2.458, -0.009); relaxed (-0.016, -2.463, -0.026); force (0.183, 0.075, -0.232); work (0.002)
H15: at (1.627, -2.055, -0.512); relaxed (1.610, -2.026, -0.513); force (-0.431, 0.212, -0.018); work (0.007)
H16: at (0.458, -2.574, -1.748); relaxed (0.443, -2.543, -1.735); force (0.030, 0.602, 0.944); work (0.015)
H17: at (0.742, 1.098, -2.041); relaxed (0.770, 1.070, -2.053); force (0.288, -0.579, 0.124); work (0.011)
H18: at (1.956, -0.208, -1.923); relaxed (1.994, -0.201, -1.904); force (1.265, -0.666, -0.822); work (0.014)
H19: at (1.801, -0.452, 1.218); relaxed (1.833, -0.492, 1.238); force (-1.162, -1.252, 0.854); work (0.015)
H20: at (3.297, -0.436, 0.289); relaxed (3.317, -0.431, 0.271); force (0.086, -0.351, -0.025); work (0.000)
H21: at (3.032, 0.692, 1.550); relaxed (3.048, 0.739, 1.563); force (0.783, 0.990, 1.471); work (0.039)
H22: at (3.397, 2.638, -0.022); relaxed (3.427, 2.629, -0.045); force (0.150, 0.122, -0.070); work (0.003)
H23: at (3.699, 1.532, -1.380); relaxed (3.679, 1.491, -1.370); force (-0.153, -0.008, 0.121); work (0.002)
H24: at (2.428, 2.794, -1.518); relaxed (2.458, 2.762, -1.514); force (0.439, -0.514, 0.505); work (0.016)
H25: at (0.063, 1.330, 0.956); relaxed (0.066, 1.316, 0.975); force (-0.653, -0.805, 0.588); work (0.010)
H26: at (0.337, 2.660, -0.120); relaxed (0.337, 2.658, -0.128); force (0.460, -0.773, 0.559); work (-0.001)
H27: at (1.297, 2.538, 1.329); relaxed (1.312, 2.512, 1.346); force (0.220, -0.199, 0.350); work (0.007)
H28: at (-1.998, -2.174, -1.035); relaxed (-1.994, -2.184, -1.029); force (-0.114, 0.033, -0.140); work (-0.001)
H29: at (-3.130, -0.814, -1.063); relaxed (-3.110, -0.819, -1.071); force (-0.512, 0.177, -0.410); work (-0.004)
H30: at (-1.493, -1.691, 1.428); relaxed (-1.492, -1.671, 1.405); force (-0.907, 0.618, -1.142); work (0.019)
H31: at (-4.525, -1.475, 0.806); relaxed (-4.514, -1.466, 0.814); force (-0.208, 0.189, -0.165); work (-0.001)
H32: at (-3.769, -1.947, 2.381); relaxed (-3.754, -1.950, 2.396); force (0.156, -0.052, -0.232); work (0.000)
H33: at (-3.326, 0.753, 0.895); relaxed (-3.326, 0.747, 0.908); force (0.178, -0.241, 0.577); work (0.004)
H34: at (-2.568, 0.259, 2.444); relaxed (-2.578, 0.274, 2.501); force (1.367, 0.996, 3.206); work (0.092)

Sum of the work: 0.796 eV. Energy above the relaxed shape: 0.784 eV

O=C(O)C1CCN([N+](=O)[O-])CC1

O1: at (2.411, -0.827, -1.106); relaxed (2.386, -0.822, -1.088); force (-3.748, 1.460, -2.625); work (0.027)
C2: at (1.367, -0.348, -1.731); relaxed (1.413, -0.333, -1.601); force (4.661, -3.376, 6.623); work (0.512)
O3: at (1.515, 0.438, -2.701); relaxed (1.496, 0.458, -2.692); force (-3.453, 1.686, -2.339); work (0.039)
C4: at (0.014, -0.520, -1.136); relaxed (-0.018, -0.509, -1.147); force (0.282, 1.491, 0.184); work (0.003)
C5: at (-0.646, 0.810, -0.792); relaxed (-0.662, 0.849, -0.823); force (0.483, 1.490, -0.429); work (0.032)
C6: at (-0.082, 1.476, 0.506); relaxed (-0.096, 1.425, 0.469); force (2.092, -3.299, -1.970); work (0.106)
N7: at (-0.220, 0.500, 1.551); relaxed (-0.247, 0.478, 1.574); force (-1.557, -0.174, 2.337); work (0.050)
N8: at (-1.601, 0.430, 2.079); relaxed (-1.546, 0.377, 2.057); force (2.563, -2.285, -1.002); work (0.142)
O9: at (-1.806, -0.699, 2.632); relaxed (-1.842, -0.646, 2.655); force (-0.866, 3.023, -0.672); work (0.088)
O10: at (-2.325, 1.405, 1.871); relaxed (-2.278, 1.341, 1.896); force (0.476, -1.603, 0.871); work (0.073)
C11: at (0.513, -0.849, 1.328); relaxed (0.411, -0.808, 1.327); force (-10.507, -0.661, 0.859); work (0.522)
C12: at (-0.138, -1.417, 0.020); relaxed (-0.107, -1.458, 0.049); force (1.931, -2.878, 2.133); work (0.120)
H13: at (2.400, 0.515, -2.903); relaxed (2.433, 0.505, -2.922); force (3.239, 0.181, -0.642); work (0.059)
H14: at (-0.582, -0.900, -1.876); relaxed (-0.546, -0.941, -2.001); force (-1.510, -1.047, -2.223); work (0.133)
H15: at (-0.528, 1.517, -1.619); relaxed (-0.509, 1.548, -1.644); force (-0.011, -0.086, -0.013); work (-0.001)
H16: at (-1.710, 0.605, -0.730); relaxed (-1.737, 0.710, -0.704); force (-0.158, 0.209, 0.446); work (0.019)
H17: at (-0.608, 2.349, 0.698); relaxed (-0.574, 2.360, 0.737); force (-0.397, 1.671, 0.621); work (0.015)
H18: at (1.069, 1.541, 0.404); relaxed (0.977, 1.599, 0.382); force (-1.829, 0.657, 0.022); work (0.103)
H19: at (1.379, -0.526, 1.173); relaxed (1.472, -0.583, 1.237); force (7.533, 1.831, -1.009); work (0.266)
H20: at (0.281, -1.457, 2.233); relaxed (0.261, -1.445, 2.189); force (0.713, 0.472, -0.945); work (0.016)
H21: at (0.433, -2.376, -0.086); relaxed (0.462, -2.365, -0.146); force (-0.482, 0.625, -0.527); work (0.012)
H22: at (-1.192, -1.744, 0.130); relaxed (-1.151, -1.742, 0.194); force (0.543, 0.613, 0.299); work (0.021)

Sum of the work: 2.357 eV. Energy above the relaxed shape: 2.359 eV

N[C@H]1N[C@H]1Oc1ccccc1

N1: at (-1.277, 2.670, 1.878); relaxed (-1.255, 2.683, 1.891); force (1.069, 0.260, -0.479); work (0.010)
C2: at (-0.952, 1.422, 2.423); relaxed (-0.947, 1.403, 2.415); force (0.327, -0.868, 0.321); work (0.008)
N3: at (-1.512, 0.201, 1.782); relaxed (-1.536, 0.191, 1.782); force (-0.621, -0.509, 0.265); work (0.010)
C4: at (-0.109, 0.497, 1.625); relaxed (-0.112, 0.476, 1.648); force (0.511, -0.318, 0.896); work (0.013)
O5: at (0.274, 0.928, 0.356); relaxed (0.305, 0.916, 0.401); force (0.078, -0.574, 0.731); work (0.021)
C6: at (0.519, -0.069, -0.568); relaxed (0.515, -0.044, -0.555); force (-0.265, 1.565, 0.172); work (0.021)
C7: at (1.080, 0.420, -1.725); relaxed (1.088, 0.403, -1.742); force (0.330, -0.258, -0.838); work (0.011)
C8: at (1.330, -0.454, -2.764); relaxed (1.336, -0.498, -2.767); force (-0.880, -2.529, 0.973); work (0.052)
C9: at (1.007, -1.839, -2.629); relaxed (1.018, -1.846, -2.615); force (-0.152, 0.700, 1.129); work (0.005)
C10: at (0.428, -2.282, -1.397); relaxed (0.449, -2.279, -1.426); force (0.893, -1.312, -3.041); work (0.052)
C11: at (0.170, -1.390, -0.420); relaxed (0.189, -1.386, -0.389); force (-0.351, 0.343, 2.189); work (0.031)
H12: at (-1.178, 2.655, 0.868); relaxed (-1.139, 2.679, 0.887); force (0.050, -0.036, 0.195); work (0.002)
H13: at (-2.198, 2.937, 2.092); relaxed (-2.214, 2.930, 2.095); force (-1.251, 0.346, 0.339); work (0.009)
H14: at (-0.877, 1.370, 3.526); relaxed (-0.848, 1.382, 3.492); force (0.104, 0.232, -0.847); work (0.017)
H15: at (-1.667, -0.555, 2.458); relaxed (-1.688, -0.545, 2.463); force (0.116, 0.372, -0.323); work (0.000)
H16: at (0.609, -0.166, 2.166); relaxed (0.603, -0.168, 2.145); force (-0.410, 0.668, -0.740); work (0.008)
H17: at (1.333, 1.458, -1.839); relaxed (1.331, 1.451, -1.842); force (-0.054, 0.234, 0.241); work (-0.001)
H18: at (1.760, -0.156, -3.665); relaxed (1.781, -0.146, -3.687); force (0.635, 0.705, -1.217); work (0.024)
H19: at (1.234, -2.549, -3.423); relaxed (1.213, -2.546, -3.414); force (-0.125, 0.256, 0.210); work (0.003)
H20: at (0.186, -3.349, -1.280); relaxed (0.191, -3.321, -1.298); force (0.119, 0.664, 0.015); work (0.009)
H21: at (-0.238, -1.727, 0.526); relaxed (-0.282, -1.732, 0.517); force (-0.120, 0.060, -0.191); work (0.003)

Sum of the work: 0.308 eV. Energy above the relaxed shape: 0.309 eV